Bond lengths and angles, computed (gas phase, atoms numbered as in the SMILES, hydrogens last)

**O=S(=O)(c1ccnnc1)N(B(O)O)c1ncncn1**

bond: length (Å)
- O1=S2: 1.417
- S2=O3: 1.430
- S2-C4: 1.763
- C4:C5: 1.375
- C5:C6: 1.394
- C6:N7: 1.330
- N7:N8: 1.333
- N8:C9: 1.329
- S2-N10: 1.680
- N10-B11: 1.524
- B11-O12: 1.341
- B11-O13: 1.344
- N10-C14: 1.402
- C14:N15: 1.334
- N15:C16: 1.331
- C16:N17: 1.327
- N17:C18: 1.332
- C18:N19: 1.327
- C9:C4: 1.393
- N19:C14: 1.331

angle: value (degrees)
- O1-S2-O3: 119.9
- O1-S2-C4: 109.3
- O1-S2-N10: 109.3
- O3-S2-C4: 106.4
- O3-S2-N10: 105.8
- C4-S2-N10: 105.1
- S2-C4-C5: 120.7
- S2-C4-C9: 120.7
- C5-C4-C9: 118.5
- C4-C5-C6: 115.8
- C5-C6-N7: 123.8
- C6-N7-N8: 119.7
- N7-N8-C9: 119.6
- N8-C9-C4: 122.6

**CN(C)c1ccc(C(F)(F)F)o1**

bond: length (Å)
- C1-N2: 1.448
- N2-C3: 1.456
- N2-C4: 1.372
- C4:C5: 1.367
- C5:C6: 1.432
- C6:C7: 1.350
- C7-C8: 1.479
- C8-F9: 1.340
- C8-F10: 1.339
- C8-F11: 1.334
- C7:O12: 1.367
- O12:C4: 1.356

angle: value (degrees)
- C1-N2-C3: 114.1
- C1-N2-C4: 113.7
- C3-N2-C4: 116.2
- N2-C4-C5: 133.1
- N2-C4-O12: 116.1
- C5-C4-O12: 110.7
- C4-C5-C6: 105.8
- C5-C6-C7: 106.2
- C6-C7-C8: 132.8
- C6-C7-O12: 111.0
- C8-C7-O12: 116.2
- C7-C8-F9: 112.3
- C7-C8-F10: 112.5
- C7-C8-F11: 109.9

**NC(=O)N[C@@H]1CCC[C@@H](N)CC1**

bond: length (Å)
- N1-C2: 1.387
- C2=O3: 1.216
- C2-N4: 1.372
- N4-C5: 1.459
- C5-C6: 1.527
- C6-C7: 1.527
- C7-C8: 1.528
- C8-C9: 1.528
- C9-N10: 1.466
- C9-C11: 1.526
- C11-C12: 1.528
- C12-C5: 1.526

angle: value (degrees)
- N1-C2-O3: 122.4
- N1-C2-N4: 113.9
- O3-C2-N4: 123.7
- C2-N4-C5: 119.5
- N4-C5-C6: 110.2
- N4-C5-C12: 108.8
- C6-C5-C12: 115.2
- C5-C6-C7: 116.1
- C6-C7-C8: 112.9
- C7-C8-C9: 115.3
- C8-C9-N10: 108.5
- C8-C9-C11: 114.4
- N10-C9-C11: 107.3
- C9-C11-C12: 116.1